Electron affinities of radicals (calculated, gas phase, 298.15 K, machine-learned potential, ±0.5 kcal/mol):

radical                  anion                     electron affinity (kcal/mol)
OCC1CCCC[N]C1            OCC1CCCC[N-]C1            31.2
[O]CC1CCCCNC1            [O-]CC1CCCCNC1            49.3
C=C[CH]C(=O)N=[N+]=[N-]  C=C[CH-]C(=O)N=[N+]=[N-]  51.8
[NH]C(=O)C=CCl           [NH-]C(=O)C=CCl           74.1
[NH]C(=O)C(=C=O)CCO      [NH-]C(=O)C(=C=O)CCO      74.3
[O]B(O)c1ncsn1           [O-]B(O)c1ncsn1           77.8
[C]#CC(O)Cl              [C-]#CC(O)Cl              86.0